**Tautomers (computed, gas phase, 298.15 K, ±1.4 to 3 kJ/mol)**

tautomer A: tautomer B; ΔH (A to B) (kJ/mol); ΔG (A to B) (kJ/mol)
Cn1ccc(N(CC(=O)O)C(CO)=[N+]([O-])O)n1: Cn1ccc(N(CC(=O)O)C(CO)[N+](=O)[O-])n1; -54.7; -53.8
Cn1ccc(N(C=C(O)O)C(CO)=[N+]([O-])O)n1: Cn1ccc(N(CC(=O)O)C(CO)[N+](=O)[O-])n1; -137.7; -138.5
Cn1ccc(N(C=C(O)O)C(CO)[N+](=O)[O-])n1: Cn1ccc(N(CC(=O)O)C(CO)[N+](=O)[O-])n1; -92.5; -91.7
Cn1ccc(=O)[nH]1: Cn1ccc(O)n1; -33.3; -36.2